**Proton affinities, computed (isolated molecules, 298.15 K, from a machine-learned potential, ±2 kJ/mol)**

CC(=O)C(O)c1ccc(F)cc1

ion formed: atom; proton affinity (kJ/mol)
CC(=[OH+])C(O)c1ccc(F)cc1: O; 841
CC(=O)C([OH2+])c1ccc(F)cc1: O; 820

CCCC(O)(C#N)OC

CCCC(O)(C#[NH+])OC: N; 792
CCCC(O)(C#N)[OH+]C: O; 767

Fc1ccncc1Cl

Fc1cc[nH+]cc1Cl: N; 894

CSc1nnns1

CSc1[nH+]nns1: N; 854
CSc1n[nH+]ns1: N; 843
CSc1nn[nH+]s1: N; 822
C[SH+]c1nnns1: S; 727

N#Cc1cnc(C(N)=O)cn1

N#Cc1cnc(C(N)=[OH+])cn1: O; 833
N#Cc1c[nH+]c(C(N)=O)cn1: N; 829
N#Cc1cnc(C(N)=O)c[nH+]1: N; 821
[NH+]#Cc1cnc(C(N)=O)cn1: N; 768

C#Cc1cccc(CCCO)c1

C#Cc1cccc(CCC[OH2+])c1: O; 831